Tautomers, calculated (gas phase, 298.15 K, ±0.5 kcal/mol)

tautomer A	tautomer B	ΔH (A to B) (kcal/mol)	ΔG (A to B) (kcal/mol)	B at equilibrium (%)
CC(=O)OC1CC(=O)N(N)C1	C=C(O)OC1C=C(O)N(N)C1	48.7	50.0	<1
CC(=O)OC1CC(=O)N(N)C1	CC(=O)OC1C=C(O)N(N)C1	21.9	22.7	<1
CC(=O)OC1CC(=O)N(N)C1	C=C(O)OC1CC(=O)N(N)C1	26.2	27.0	<1